# Computed bond lengths and angles of N#Cc1ccc(CN=C=N)cc1 (isolated molecules, atoms numbered as in the SMILES, hydrogens last)

| bond | length (Å) |
| --- | --- |
| N1#C2 | 1.158 |
| C2-C3 | 1.435 |
| C3:C4 | 1.395 |
| C4:C5 | 1.388 |
| C5:C6 | 1.393 |
| C6-C7 | 1.503 |
| C7-N8 | 1.461 |
| N8=C9 | 1.217 |
| C9=N10 | 1.227 |
| C6:C11 | 1.396 |
| C11:C12 | 1.386 |
| C12:C3 | 1.397 |
| C4-H13 | 1.080 |
| C5-H14 | 1.082 |
| C7-H15 | 1.090 |
| C7-H16 | 1.088 |
| N10-H17 | 1.010 |
| C11-H18 | 1.082 |
| C12-H19 | 1.080 |

| angle | value (degrees) |
| --- | --- |
| N1-C2-C3 | 179.8 |
| C2-C3-C4 | 119.8 |
| C2-C3-C12 | 119.9 |
| C4-C3-C12 | 120.3 |
| C3-C4-C5 | 119.5 |
| C4-C5-C6 | 120.7 |
| C5-C6-C7 | 120.7 |
| C5-C6-C11 | 119.2 |
| C7-C6-C11 | 120.1 |
| C6-C7-N8 | 114.0 |
| C7-N8-C9 | 126.1 |
| N8-C9-N10 | 171.0 |
| C6-C11-C12 | 120.7 |
| C11-C12-C3 | 119.6 |